Acidities (calculated, gas phase, 298.15 K, from a machine-learned potential, ±0.02 eV)

**OCC1CCCO1**

ion formed: atom; deprotonation enthalpy (eV)
[O-]CC1CCCO1: O; 16.275

**CCNC(=O)C(N)Br**

CC[N-]C(=O)C(N)Br: N; 15.106

**N#CCCC=[N+]=[N-]**

N#C[CH-]CC=[N+]=[N-]: C; 15.885

**C#CCC(=S)C(=O)OC**

[C-]#CCC(=S)C(=O)OC: C; 15.976

**ON=CC1CCCCC1**

[O-]N=CC1CCCCC1: O; 15.781